Calculated bonds broken and formed (isolated molecules, 298.15 K, bond dissociation enthalpies in kJ/mol, machine-learned potential, ±1.8 kJ/mol)

OOCCBr + water (O) → OCCOO + hydrogen bromide (Br)
Broken: C-Br in OOCCBr 298, O-H in water (O) 496
Formed: C-O in OCCOO 401, Br-H in hydrogen bromide (Br) 365
ΔH = 794 - 766 = 28 kJ/mol